Calculated positions (Å) and forces (eV/Å, ±0.009), distorted molecules. Atoms in the order of the SMILES, hydrogens last

COC(=O)CSSCc1ccco1

Energy above the relaxed shape: 4.393 eV

Positions:
C1 0.937 3.641 0.398
O2 0.874 2.767 -0.455
C3 -0.035 1.889 -0.197
O4 -0.759 1.822 0.620
C5 -0.078 0.783 -1.319
S6 1.405 0.021 -1.804
S7 2.299 -0.593 -0.019
C8 1.488 -2.275 0.465
C9 0.035 -2.214 0.319
C10 -0.927 -2.738 -0.480
C11 -2.060 -2.297 0.017
C12 -1.819 -1.545 1.104
O13 -0.521 -1.323 1.272
H14 1.904 4.350 0.240
H15 1.292 3.322 1.494
H16 0.186 4.332 0.646
H17 -0.855 0.126 -1.153
H18 -0.493 1.265 -2.236
H19 1.933 -2.346 1.328
H20 1.820 -2.783 -0.335
H21 -0.700 -3.199 -1.415
H22 -3.136 -2.463 -0.186
H23 -2.479 -0.857 1.822

Forces:
C1 6.967 9.043 9.821
O2 0.340 -4.733 -6.452
C3 4.997 -4.626 -10.647
O4 -7.728 0.480 9.855
C5 -0.127 2.917 -0.748
S6 1.553 -1.026 0.358
S7 -0.653 0.453 -0.454
C8 -3.008 3.730 -4.630
C9 1.661 1.921 2.262
C10 4.703 -1.092 -1.818
C11 -7.392 1.159 1.885
C12 -2.278 3.826 2.687
O13 0.703 -2.591 -0.883
H14 -2.139 -1.375 -0.324
H15 -0.976 -0.229 -1.940
H16 -1.855 0.519 -0.548
H17 -1.353 -1.694 1.254
H18 0.769 0.145 0.233
H19 1.864 -1.219 4.740
H20 1.657 -2.707 -2.034
H21 -0.105 -0.665 -0.089
H22 1.101 -0.246 -0.542
H23 1.300 -1.989 -1.983

C/C=C\[C@@H](C=O)CN

Energy above the relaxed shape: 1.090 eV

Positions:
C1 -2.672 -0.525 -0.312
C2 -1.674 -1.113 0.660
C3 -0.381 -0.795 0.813
C4 0.326 0.317 -0.006
C5 0.542 1.420 0.967
O6 1.722 1.716 1.446
C7 1.665 -0.258 -0.480
N8 2.356 0.788 -1.404
H9 -3.099 -1.274 -0.956
H10 -2.270 0.234 -0.910
H11 -3.493 -0.049 0.266
H12 -2.064 -1.809 1.288
H13 0.146 -1.276 1.611
H14 -0.220 0.737 -0.776
H15 -0.272 1.829 1.441
H16 2.300 -0.615 0.244
H17 1.367 -1.122 -1.184
H18 3.059 0.356 -1.976
H19 2.772 1.454 -0.754

Forces:
C1 -0.431 -0.271 1.662
C2 0.776 1.987 -1.881
C3 -1.102 1.242 -1.169
C4 2.114 -1.720 2.771
C5 6.933 -0.245 1.830
O6 -4.603 -0.936 -2.098
C7 -1.555 0.912 -5.359
N8 -1.415 -0.767 1.867
H9 -0.205 -0.373 -0.139
H10 0.722 1.020 -0.916
H11 0.329 -0.428 -0.325
H12 -1.019 -2.093 1.747
H13 0.579 -0.048 0.155
H14 -1.284 0.199 -1.812
H15 -2.186 1.367 0.900
H16 1.171 -0.659 1.993
H17 0.644 1.111 1.104
H18 0.323 -0.141 0.118
H19 0.211 -0.160 -0.446

NNC(=O)NCO

Energy above the relaxed shape: 3.232 eV

Positions:
N1 0.459 -2.166 -0.339
N2 0.133 -1.344 -1.286
C3 -0.336 0.140 -0.762
O4 -0.839 0.781 -1.624
N5 -0.064 0.209 0.588
C6 -0.292 1.456 1.094
O7 0.679 2.250 0.665
H8 1.219 -2.806 -0.505
H9 -0.287 -2.823 -0.182
H10 -0.378 -1.429 -2.014
H11 0.596 -0.249 1.152
H12 -1.278 1.957 0.948
H13 -0.223 1.666 2.213
H14 0.431 2.497 -0.355

Forces:
N1 -0.218 -3.982 2.625
N2 3.532 8.769 4.593
C3 2.857 -7.527 -0.412
O4 -0.660 2.111 0.638
N5 -2.969 0.147 -1.386
C6 -2.593 3.224 3.932
O7 1.891 4.503 -5.437
H8 0.830 0.511 -0.627
H9 -0.624 -0.224 0.753
H10 -4.329 -2.095 -6.002
H11 0.901 -1.695 -0.678
H12 0.163 -1.156 -0.800
H13 0.017 -1.787 -0.821
H14 1.200 -0.799 3.622